**Conformers of C#CCNC(=O)CC(=O)OC, computed (gas phase, atoms numbered as in the SMILES, hydrogens last, machine-learned potential, ±0.4 kJ/mol)**

| conformer | shape | relative energy (kJ/mol) |
| --- | --- | --- |
| 1 | C2-C3-N4-C5 169°; C3-N4-C5-O6 -3°; N4-C5-C7-C8 -31°; C5-C7-C8-O9 33°; C7-C8-O10-C11 -178°; hydrogen bond N4-H···O9 1.99 Å | 0.00 |
| 2 | C2-C3-N4-C5 147°; C3-N4-C5-O6 -1°; N4-C5-C7-C8 -31°; C5-C7-C8-O9 41°; C7-C8-O10-C11 -178°; hydrogen bond N4-H···O9 2.00 Å | 0.37 |
| 3 | C2-C3-N4-C5 -110°; C3-N4-C5-O6 -4°; N4-C5-C7-C8 -19°; C5-C7-C8-O9 24°; C7-C8-O10-C11 -177°; hydrogen bond N4-H···O9 1.94 Å | 0.70 |
| 4 | C2-C3-N4-C5 -174°; C3-N4-C5-O6 3°; N4-C5-C7-C8 -38°; C5-C7-C8-O9 -107°; C7-C8-O10-C11 -179° | 7.91 |